Distorted molecules, computed positions (Å), relaxed positions (Å), forces (kcal/mol/Å, ±0.2) and work on the way back, half of force times distance (kcal/mol). Atoms in the order of the SMILES, hydrogens last

**CS(=O)(=O)/C=C/C=C\C=C\c1ccc(C#N)cc1**

Positions:
C1 3.417 -3.207 3.317
S2 1.895 -2.422 3.639
O3 0.936 -2.975 2.699
O4 1.666 -2.478 5.059
C5 2.140 -0.767 3.208
C6 1.510 -0.173 2.267
C7 1.767 1.260 1.892
C8 1.125 1.864 0.894
C9 0.099 1.279 -0.011
C10 -0.475 1.899 -1.008
C11 -1.351 1.405 -1.983
C12 -1.981 0.097 -1.895
C13 -2.869 -0.315 -2.770
C14 -3.244 0.467 -3.868
C15 -4.192 0.015 -4.835
N16 -4.915 -0.367 -5.703
C17 -2.668 1.772 -3.948
C18 -1.738 2.250 -2.980
H19 3.334 -4.309 3.647
H20 4.260 -2.774 3.860
H21 3.642 -3.131 2.270
H22 2.896 -0.189 3.924
H23 0.837 -0.822 1.681
H24 2.424 1.802 2.482
H25 1.320 2.877 0.767
H26 -0.062 0.172 0.200
H27 -0.165 2.951 -1.133
H28 -1.752 -0.483 -1.058
H29 -3.367 -1.367 -2.715
H30 -3.081 2.363 -4.904
H31 -1.299 3.223 -3.217

Relaxed positions:
C1 3.441 -3.203 3.324
S2 1.901 -2.411 3.669
O3 0.930 -2.915 2.740
O4 1.672 -2.503 5.080
C5 2.210 -0.731 3.285
C6 1.579 -0.156 2.251
C7 1.734 1.237 1.898
C8 1.091 1.849 0.877
C9 0.137 1.236 -0.017
C10 -0.439 1.920 -1.024
C11 -1.415 1.395 -1.976
C12 -1.992 0.124 -1.850
C13 -2.905 -0.336 -2.782
C14 -3.264 0.471 -3.866
C15 -4.207 -0.007 -4.833
N16 -4.969 -0.393 -5.615
C17 -2.705 1.742 -4.002
C18 -1.793 2.193 -3.062
H19 3.304 -4.250 3.588
H20 4.215 -2.759 3.944
H21 3.667 -3.100 2.267
H22 2.876 -0.209 3.959
H23 0.921 -0.785 1.667
H24 2.417 1.821 2.502
H25 1.296 2.899 0.706
H26 -0.113 0.194 0.135
H27 -0.157 2.958 -1.166
H28 -1.736 -0.510 -1.014
H29 -3.347 -1.317 -2.677
H30 -2.987 2.364 -4.839
H31 -1.360 3.179 -3.169

Forces:
C1 22.2 -39.2 16.3
S2 -28.2 -19.1 2.1
O3 12.6 8.0 16.5
O4 -0.3 0.1 -11.0
C5 89.7 10.4 103.6
C6 -31.3 45.8 -77.8
C7 -41.2 -66.4 -5.7
C8 -37.4 -21.3 -22.5
C9 44.2 -69.8 68.1
C10 28.4 56.8 -1.6
C11 -43.2 -42.3 -3.5
C12 53.9 66.4 30.0
C13 -72.1 -83.5 -50.3
C14 21.2 46.5 10.3
C15 -40.4 -23.7 -59.3
N16 44.6 25.0 58.3
C17 -39.2 0.7 -52.2
C18 -28.9 0.0 -69.1
H19 -3.0 40.3 -13.9
H20 -9.2 3.3 4.0
H21 -2.2 -3.8 -12.4
H22 -37.5 -31.8 -36.2
H23 5.4 15.5 4.6
H24 28.3 19.0 23.7
H25 8.5 39.9 -10.1
H26 -2.9 35.8 -12.8
H27 -6.8 -10.3 -1.3
H28 9.1 -21.0 24.5
H29 24.5 46.2 4.5
H30 32.5 -20.5 57.1
H31 -1.4 -6.6 15.9

Work:
C1 0.2
S2 -0.2
O3 0.5
O4 -0.1
C5 7.3
C6 -0.1
C7 1.4
C8 1.0
C9 2.1
C10 1.1
C11 1.6
C12 1.3
C13 2.5
C14 -0.1
C15 0.5
N16 1.0
C17 2.1
C18 3.6
H19 1.6
H20 0.4
H21 -0.1
H22 0.1
H23 0.5
H24 0.3
H25 0.6
H26 0.9
H27 0.0
H28 0.9
H29 1.5
H30 3.4
H31 0.6

Sum of the work: 36.6 kcal/mol. Energy above the relaxed shape: 37.2 kcal/mol

**COC(=O)C(=O)C(=O)CC(C)=O**

Positions:
C1 2.149 -2.339 -2.363
O2 1.316 -1.663 -1.659
C3 0.361 -2.031 -0.725
O4 0.196 -3.051 -0.625
C5 -0.430 -0.966 -0.001
O6 -1.499 -0.625 -0.456
C7 0.162 -0.247 0.975
O8 1.246 -0.701 1.572
C9 -0.525 0.818 1.746
C10 -0.683 2.005 0.815
C11 -1.788 2.988 0.884
O12 0.066 2.117 -0.280
H13 1.592 -3.040 -2.966
H14 2.695 -3.014 -1.594
H15 2.821 -1.879 -2.921
H16 -0.090 1.284 2.678
H17 -1.555 0.353 2.066
H18 -2.857 2.561 0.870
H19 -1.718 3.315 1.964
H20 -1.514 3.876 0.199

Relaxed positions:
C1 2.131 -2.411 -2.305
O2 1.310 -1.453 -1.614
C3 0.371 -1.986 -0.844
O4 0.145 -3.156 -0.695
C5 -0.439 -0.900 -0.145
O6 -1.554 -0.604 -0.491
C7 0.212 -0.281 1.092
O8 1.244 -0.744 1.507
C9 -0.546 0.858 1.716
C10 -0.643 2.015 0.733
C11 -1.742 3.009 0.963
O12 0.147 2.100 -0.180
H13 1.515 -3.027 -2.953
H14 2.647 -3.039 -1.584
H15 2.834 -1.822 -2.880
H16 -0.015 1.187 2.609
H17 -1.546 0.529 2.003
H18 -2.697 2.524 0.761
H19 -1.753 3.333 2.005
H20 -1.618 3.862 0.304

Forces:
C1 5.2 -191.8 55.3
O2 -89.4 203.4 70.3
C3 134.5 424.1 -98.2
O4 -119.4 -536.8 87.4
C5 -24.4 -11.1 -130.4
O6 -21.7 -10.3 2.8
C7 166.4 15.0 216.1
O8 -79.1 24.2 -72.1
C9 -56.8 30.4 3.4
C10 34.0 2.4 -152.0
C11 -8.9 30.3 43.9
O12 -55.3 -25.5 122.0
H13 1.8 -12.6 -17.4
H14 -1.2 12.5 -34.1
H15 60.3 67.7 -49.4
H16 6.6 -32.2 -21.8
H17 36.1 28.2 -15.2
H18 40.8 11.8 -14.7
H19 -6.5 8.0 -19.8
H20 -23.1 -37.8 23.9

Work:
C1 8.5
O2 23.2
C3 16.1
O4 28.2
C5 9.1
O6 0.4
C7 16.5
O8 1.9
C9 1.2
C10 6.9
C11 1.8
O12 4.1
H13 -0.3
H14 -0.3
H15 1.3
H16 2.6
H17 3.1
H18 3.8
H19 -0.2
H20 2.7

Sum of the work: 130.7 kcal/mol. Energy above the relaxed shape: 124.0 kcal/mol